**Enthalpies of isomers (computed, gas phase, 298.15 K)**

C6H9FN2 (±0.8 kJ/mol)

isomer: ΔH relative to the lowest isomer listed (kJ/mol)
CN(/C=C\F)CCC#N: 0.0
CN(/C=C/F)CCC#N: 2.0

C3H4BrNO2 (±1.4 kJ/mol)

O=C(CO)/N=C\Br: 0.0
N#C[C@@](O)(Br)CO: 1.3
CC(=O)O/N=C\Br: 87.2
O=C/C(CBr)=N/O: 120.6
O=[N+]([O-])[C@@H]1C[C@H]1Br: 285.7

C6H8N2O4S2 (±3 kJ/mol)

N#C[C@@H]1SC[C@@H](C(=O)O)[C@@H]1S(N)(=O)=O: 0.0
NS(=O)(=O)c1ccc(S(N)(=O)=O)cc1: 46.1
CS(=O)(=O)c1cncc(S(N)(=O)=O)c1: 95.4
CS(=O)(=O)c1cnc(S(C)(=O)=O)nc1: 148.7
CS(=O)(=O)c1cnc(S(C)(=O)=O)cn1: 155.1
CS(=O)(=O)c1ccc(S(C)(=O)=O)nn1: 225.4
CS(=O)(=O)CS(=O)(=O)c1cccnn1: 226.7
O=S(=O)(CO[C@@H]1CCS1)c1ncno1: 338.5